**Computed geometry and vibrations (gas phase, Å, at the energy minimum)**

N#CN1CC[C@H]2[C@H](C1)SC[C@@H]2O, C8H12N2OS

Frequencies (harmonic, cm-1): 55, 93, 115, 149, 212, 222, 260, 314, 334, 360, 402, 431, 468, 492, 520, 525, 597, 629, 758, 762, 797, 851, 911, 942, 964, 989, 1011, 1056, 1066, 1110, 1121, 1132, 1139, 1166, 1182, 1203, 1233, 1250, 1268, 1284, 1321, 1335, 1357, 1366, 1385, 1394, 1400, 1402, 1448, 1491, 1493, 1498, 1501, 2268, 2993, 3012, 3034, 3040, 3056, 3063, 3069, 3102, 3128, 3129, 3131, 3847
Zero-point energy: 524.2 kJ/mol
Entropy at 298.15 K (vibrations below 60 cm^-1 counted as 60): 432.8 J/(mol K)
Rotational constants (GHz): 1.385, 0.606, 0.479

24
N#CN1CC[C@H]2[C@H](C1)SC[C@@H]2O C8H12N2OS
H -1.761 -0.339 1.510
H -1.375 -1.036 -1.624
C 0.202 0.339 -2.157
H -0.533 -1.278 3.374
H 0.570 -1.363 -0.119
O -1.650 -2.295 0.838
H -0.112 1.443 0.829
H 2.368 0.255 -0.470
C -0.858 -0.181 -1.187
N 1.025 1.412 -1.571
C -0.165 -0.577 0.104
H 0.460 -2.260 2.277
H 0.886 -0.468 -2.425
C 0.583 0.611 0.683
C 1.659 1.063 -0.287
C 0.465 2.630 -1.605
H 2.206 1.933 0.070
S 1.179 0.056 2.312
N 0.005 3.697 -1.659
H -2.259 -2.570 1.526
C -1.016 -1.096 1.241
H -0.240 0.725 -3.071
H -1.599 0.599 -0.995
C -0.041 -1.303 2.404

C#Cc1nc(N)cc(C(N)=O)n1, C7H6N4O

Frequencies (harmonic, cm-1): 60, 115, 118, 152, 199, 209, 312, 324, 345, 346, 384, 446, 492, 523, 534, 575, 609, 644, 658, 662, 667, 706, 788, 810, 898, 922, 994, 1018, 1098, 1109, 1148, 1281, 1351, 1396, 1454, 1484, 1596, 1598, 1634, 1665, 1770, 2180, 3220, 3463, 3590, 3609, 3741, 3741
Zero-point energy: 338.8 kJ/mol
Entropy at 298.15 K (vibrations below 60 cm^-1 counted as 60): 427.7 J/(mol K)
Rotational constants (GHz): 1.279, 0.779, 0.484

18
C#Cc1nc(N)cc(C(N)=O)n1 C7H6N4O
C -0.161 -0.158 1.349
C 0.733 1.606 0.231
H 1.739 3.210 -0.535
H -1.216 -2.807 -2.760
O -0.138 -0.569 -3.266
C -0.409 -1.038 -2.175
H 1.588 3.169 1.177
N -0.977 -2.239 -1.969
N 1.280 2.846 0.278
H -1.035 -1.705 4.601
C -0.785 -1.262 3.669
N -0.450 -0.864 0.257
H 0.723 1.378 -1.950
C -0.500 -0.756 2.613
C 0.478 0.956 -0.988
C -0.114 -0.280 -0.905
H -1.171 -2.532 -1.028
N 0.416 1.046 1.400

O=C(Nc1ccc2ccnnc2c1)c1cnnc(S)n1, C12H8N6OS

Frequencies (harmonic, cm-1): 19, 34, 53, 59, 121, 152, 158, 176, 180, 223, 271, 303, 326, 326, 401, 401, 424, 433, 471, 503, 527, 528, 551, 561, 650, 674, 678, 696, 745, 760, 798, 800, 814, 821, 839, 875, 893, 910, 928, 945, 972, 980, 986, 1003, 1024, 1043, 1057, 1116, 1149, 1152, 1174, 1201, 1242, 1283, 1292, 1297, 1313, 1336, 1403, 1420, 1437, 1475, 1535, 1557, 1561, 1584, 1618, 1628, 1676, 1755, 2715, 3187, 3189, 3190, 3214, 3236, 3252, 3554
Zero-point energy: 507.4 kJ/mol
Entropy at 298.15 K (vibrations below 60 cm^-1 counted as 60): 534.6 J/(mol K)
Rotational constants (GHz): 0.779, 0.128, 0.110

28
O=C(Nc1ccc2ccnnc2c1)c1cnnc(S)n1 C12H8N6OS
N 5.191 1.945 0.220
N 4.713 3.113 0.637
C 2.968 1.132 0.138
C -0.420 -0.463 -0.113
H 0.590 1.275 0.373
H 0.619 -2.238 -0.780
H 3.978 5.334 1.410
S 2.765 4.773 1.333
C 2.023 -0.006 -0.155
C -3.986 -2.644 -0.550
C -1.492 -2.543 -0.713
H -6.104 -2.388 -0.303
C -2.758 -1.978 -0.427
C -2.821 -0.640 0.017
N 0.727 0.326 0.054
C 4.340 0.956 -0.030
O 2.457 -1.077 -0.536
H -1.436 -3.568 -1.055
C 3.390 3.237 0.784
N -3.997 -0.011 0.314
C -1.636 0.110 0.172
H -4.033 -3.672 -0.883
C -5.121 -1.946 -0.234
H -1.720 1.132 0.515
H 4.751 0.017 -0.367
N -5.120 -0.652 0.189
N 2.476 2.287 0.551
C -0.346 -1.812 -0.563